## Isomers, computed (gas phase, 298.15 K)

### C11H17N5O2S (±3 kJ/mol)

isomer	enthalpy above the lowest of these (kJ/mol)
NC(=O)[C@H]1SCC[C@]2([C@H](N)c3ncn[nH]3)COC[C@H]12	0.0
O=CO[C@H](C[C@@H]1CCCCNC1)/N=C/c1nnsn1	190.1

### C8H5FOS (±2 kJ/mol)

isomer	enthalpy above the lowest of these (kJ/mol)
Fc1ccc2cc(S)oc2c1	0.0
Fc1cc2ccc(S)cc2o1	8.7
Fc1ccc(-c2ccco2)s1	72.5

### C10H11N5O4S (±4 kJ/mol)

isomer	enthalpy above the lowest of these (kJ/mol)
NC(=O)c1ncnn1[C@H](O)S(=O)(=O)Nc1ccccc1	0.0
COC(=O)c1nsc([C@H](C)O)c1NC(=O)c1cn[nH]n1	40.6
Cn1cnc(/N=C/c2coc(S(C)(=O)=O)c2C(N)=O)n1	126.1
COC(=O)c1cc2c(o1)N[C@H](N(CO)c1nnns1)C2	232.9
COC(=O)[C@]1(C#Cn2nnc(N)n2)CSC[C@@H]1C(=O)O	258.1

### C14H20BrFN2OS (±1.3 kJ/mol)

isomer	enthalpy above the lowest of these (kJ/mol)
CC(=O)[C@H]1CCC[C@H](F)[C@@H](Br)[C@H]1CCCc1nncs1	0.0
CC(=O)[C@H]1CCC[C@@H](F)[C@H](Br)[C@H]1CCCc1nncs1	0.4
CC(=O)[C@H]1CCC[C@H](F)[C@@H](Br)[C@@H]1CCCc1nncs1	0.6
CC(=O)[C@H]1CCC[C@H](F)[C@H](Br)[C@H]1CCCc1nncs1	1.1